Reaction enthalpies from bond strengths (calculated, gas phase, 298.15 K, bond dissociation enthalpies in kJ/mol, ±3 kJ/mol):

NC(=O)COC(=O)c1cccc(C(F)(F)F)c1 + chlorine, ClCl -> NC(=O)COC(=O)c1cccc(C(F)(F)F)c1Cl + hydrogen chloride, Cl: ΔH -91.5 kJ/mol
  broken: C-H in NC(=O)COC(=O)c1cccc(C(F)(F)F)c1 477.5, Cl-Cl in chlorine, ClCl 242.0
  formed: C-Cl in NC(=O)COC(=O)c1cccc(C(F)(F)F)c1Cl 379.9, H-Cl in hydrogen chloride, Cl 431.1

NC(=O)COC(=O)c1cccc(C2CC2)c1 + hydrogen peroxide, OO -> O=C(O)c1cccc(C2CC2)c1 + NC(=O)COO: ΔH -20.4 kJ/mol
  broken: C-O in NC(=O)COC(=O)c1cccc(C2CC2)c1 410.3, O-O in hydrogen peroxide, OO 209.5
  formed: C-O in O=C(O)c1cccc(C2CC2)c1 458.2, O-O in NC(=O)COO 182.0